**Calculated conformers (gas phase, atoms numbered as in the SMILES, hydrogens last, from a machine-learned potential, ±0.1 kcal/mol)**

**C[S@@](=O)/C=C/[C@@H](O)S**

conformer: shape | energy above the lowest (kcal/mol)
1: C1-S2-C4-C5 -119°; C4-C5-C6-O7 -7°; C5-C6-O7-H15 165°; C5-C6-S8-H16 -53° | 0.00
2: C1-S2-C4-C5 -118°; C4-C5-C6-O7 0°; C5-C6-O7-H15 79°; C5-C6-S8-H16 170° | 0.92
3: C1-S2-C4-C5 -117°; C4-C5-C6-O7 128°; C5-C6-O7-H15 167°; C5-C6-S8-H16 -55° | 1.91
4: C1-S2-C4-C5 -118°; C4-C5-C6-O7 123°; C5-C6-O7-H15 67°; C5-C6-S8-H16 180° | 2.20
5: C1-S2-C4-C5 121°; C4-C5-C6-O7 -4°; C5-C6-O7-H15 172°; C5-C6-S8-H16 -57° | 2.22

**C[S@@](=O)/C=C\[C@@H](O)S**

1: C1-S2-C4-C5 -145°; C4-C5-C6-O7 -29°; C5-C6-O7-H15 72°; C5-C6-S8-H16 -60°; hydrogen bond O7-H···O3 1.83 Å | 0.00
2: C1-S2-C4-C5 -134°; C4-C5-C6-O7 -30°; C5-C6-O7-H15 62°; C5-C6-S8-H16 162°; hydrogen bond O7-H···O3 1.74 Å | 1.06
3: C1-S2-C4-C5 -97°; C4-C5-C6-O7 41°; C5-C6-O7-H15 -78°; C5-C6-S8-H16 178°; hydrogen bond O7-H···O3 1.75 Å | 2.09
4: C1-S2-C4-C5 104°; C4-C5-C6-O7 146°; C5-C6-O7-H15 172°; C5-C6-S8-H16 -53° | 2.91
5: C1-S2-C4-C5 96°; C4-C5-C6-O7 -27°; C5-C6-O7-H15 157°; C5-C6-S8-H16 -52° | 3.29

**C[S@@](=O)/C=C\[C@H](O)S**

1: C1-S2-C4-C5 -91°; C4-C5-C6-O7 30°; C5-C6-O7-H15 -68°; C5-C6-S8-H16 60°; hydrogen bond O7-H···O3 1.74 Å | 0.00
2: C1-S2-C4-C5 -90°; C4-C5-C6-O7 27°; C5-C6-O7-H15 -63°; C5-C6-S8-H16 -162°; hydrogen bond O7-H···O3 1.71 Å | 1.24
3: C1-S2-C4-C5 -148°; C4-C5-C6-O7 63°; C5-C6-O7-H15 -58°; C5-C6-S8-H16 -52°; hydrogen bond O7-H···O3 1.75 Å | 4.43

**O/N=C\c1c(F)cnnc1COc1cc2ccncc2cn1**

1: H23-O1-N2-C3 180°; N2-C3-C4-C5 62°; N9-C10-C11-O12 -154°; C10-C11-O12-C13 67°; C11-O12-C13-C14 -175° | 0.00
2: H23-O1-N2-C3 178°; N2-C3-C4-C5 -123°; N9-C10-C11-O12 -49°; C10-C11-O12-C13 -69°; C11-O12-C13-C14 176° | 0.31
3: H23-O1-N2-C3 -179°; N2-C3-C4-C5 56°; N9-C10-C11-O12 115°; C10-C11-O12-C13 -180°; C11-O12-C13-C14 177° | 0.47
4: H23-O1-N2-C3 179°; N2-C3-C4-C5 -113°; N9-C10-C11-O12 -124°; C10-C11-O12-C13 -169°; C11-O12-C13-C14 177° | 0.57

**CN[C@@H](Oc1ccc(C(F)F)cc1)S(C)(=O)=O**

1: C1-N2-C3-O4 65°; N2-C3-O4-C5 -135°; C3-O4-C5-C6 146°; C7-C8-C9-F10 36°; N2-C3-S14-C15 65° | 0.00
2: C1-N2-C3-O4 71°; N2-C3-O4-C5 -137°; C3-O4-C5-C6 -37°; C7-C8-C9-F10 156°; N2-C3-S14-C15 -69° | 0.16
3: C1-N2-C3-O4 65°; N2-C3-O4-C5 -143°; C3-O4-C5-C6 -122°; C7-C8-C9-F10 -160°; N2-C3-S14-C15 68° | 0.43
4: C1-N2-C3-O4 -58°; N2-C3-O4-C5 -81°; C3-O4-C5-C6 -165°; C7-C8-C9-F10 150°; N2-C3-S14-C15 172° | 0.94
5: C1-N2-C3-O4 68°; N2-C3-O4-C5 -129°; C3-O4-C5-C6 37°; C7-C8-C9-F10 -150°; N2-C3-S14-C15 -163° | 1.51

**C#C[C@@H](Br)c1cc(NB(O)OC#N)cc(C(=O)CF)c1**

1: C2-C3-C5-C6 152°; C6-C7-N8-B9 0°; C7-N8-B9-O10 0°; N8-B9-O10-H25 180°; N8-B9-O11-C12 180° | 0.00
2: C2-C3-C5-C6 -34°; C6-C7-N8-B9 -177°; C7-N8-B9-O10 -1°; N8-B9-O10-H25 180°; N8-B9-O11-C12 0° | 0.40
3: C2-C3-C5-C6 151°; C6-C7-N8-B9 -179°; C7-N8-B9-O10 0°; N8-B9-O10-H25 180°; N8-B9-O11-C12 0° | 0.56
4: C2-C3-C5-C6 152°; C6-C7-N8-B9 8°; C7-N8-B9-O10 179°; N8-B9-O10-H25 -180°; N8-B9-O11-C12 179° | 1.48